Bonds broken and formed (computed, gas phase, 298.15 K, bond dissociation enthalpies in kcal/mol, ±0.5 kcal/mol):

COC(=O)c1c[nH]cn1 + CCl -> C + O=C(OCCl)c1c[nH]cn1: ΔH -4.3 kcal/mol
  broken: H-C in COC(=O)c1c[nH]cn1 98.9, C-Cl in CCl 83.6
  formed: H-C in C 104.7, C-Cl in O=C(OCCl)c1c[nH]cn1 82.1